**Computed conformers of O=C(N[C@H]1CO[C@@H]2CNC[C@@H]21)N[C@H]1CCCCC[C@@H]2CCC[C@H]21 (gas phase, atoms numbered as in the SMILES, hydrogens last, machine-learned potential, ±0.004 eV)**

conformer,shape,energy above the lowest (eV)
1,O1-C2-N3-C4 -12°; C2-N3-C4-C5 170°; O1-C2-N12-C13 -7°; C2-N12-C13-C14 133°,0.000
2,O1-C2-N3-C4 2°; C2-N3-C4-C5 149°; O1-C2-N12-C13 13°; C2-N12-C13-C14 80°,0.063
3,O1-C2-N3-C4 -13°; C2-N3-C4-C5 178°; O1-C2-N12-C13 -8°; C2-N12-C13-C14 97°,0.105
4,O1-C2-N3-C4 8°; C2-N3-C4-C5 -68°; O1-C2-N12-C13 7°; C2-N12-C13-C14 -54°,0.175
5,O1-C2-N3-C4 -14°; C2-N3-C4-C5 -180°; O1-C2-N12-C13 -3°; C2-N12-C13-C14 96°,0.204